Vibrations (computed, isolated molecules, harmonic)

C(=C\c1c2ccccc2cc2cccnc12)/c1cnn[nH]1, C17H12N4:

Frequencies (harmonic, cm-1): 25, 45, 49, 84, 102, 128, 144, 185, 236, 247, 274, 310, 362, 392, 400, 421, 438, 487, 502, 555, 575, 578, 598, 613, 620, 660, 691, 704, 716, 756, 765, 786, 796, 812, 840, 855, 864, 880, 894, 896, 964, 966, 979, 989, 990, 997, 1005, 1038, 1042, 1067, 1085, 1089, 1129, 1134, 1159, 1173, 1198, 1231, 1235, 1262, 1278, 1298, 1326, 1334, 1346, 1383, 1386, 1408, 1418, 1435, 1456, 1464, 1489, 1512, 1561, 1591, 1601, 1622, 1655, 1669, 1696, 3159, 3169, 3172, 3178, 3182, 3184, 3191, 3206, 3211, 3224, 3274, 3666
Zero-point energy: 159.8 kcal/mol
Entropy at 298.15 K (vibrations below 60 cm^-1 counted as 60): 528.3 J/(mol K)
Rotational constants (GHz): 0.435, 0.211, 0.145

C(=C\c1c[nH]cn1)/c1ccccc1, C11H10N2:

Frequencies (harmonic, cm-1): 20, 64, 81, 111, 201, 251, 306, 341, 408, 477, 504, 514, 586, 628, 649, 696, 705, 743, 772, 773, 843, 851, 864, 872, 926, 945, 981, 986, 992, 1004, 1016, 1050, 1095, 1100, 1128, 1172, 1200, 1218, 1227, 1290, 1318, 1336, 1338, 1360, 1371, 1466, 1483, 1531, 1538, 1580, 1627, 1650, 1699, 3162, 3169, 3174, 3180, 3190, 3197, 3208, 3261, 3278, 3680
Zero-point energy: 116.3 kcal/mol
Entropy at 298.15 K (vibrations below 60 cm^-1 counted as 60): 429.0 J/(mol K)
Rotational constants (GHz): 3.366, 0.313, 0.286